Calculated conformers of CN(/C=C\[Si](C)(C)C)Cc1ccccc1 (isolated molecules, atoms numbered as in the SMILES, hydrogens last, from a machine-learned potential, ±0.004 eV)

conformer: shape | relative energy (eV)
- 1: C1-N2-C3-C4 -6°; C3-C4-Si5-C6 170°; C1-N2-C9-C10 -61°; N2-C9-C10-C11 -43° | 0.000
- 2: C1-N2-C3-C4 2°; C3-C4-Si5-C6 -66°; C1-N2-C9-C10 -61°; N2-C9-C10-C11 -45° | 0.008
- 3: C1-N2-C3-C4 169°; C3-C4-Si5-C6 -63°; C1-N2-C9-C10 -65°; N2-C9-C10-C11 147° | 0.012
- 4: C1-N2-C3-C4 -12°; C3-C4-Si5-C6 173°; C1-N2-C9-C10 65°; N2-C9-C10-C11 51° | 0.014
- 5: C1-N2-C3-C4 167°; C3-C4-Si5-C6 167°; C1-N2-C9-C10 71°; N2-C9-C10-C11 -140° | 0.020